## Enthalpies of homolysis (calculated, gas phase, 298.15 K, ±0.5 kcal/mol)

### C=CCCC(O)CO

bond: radicals formed | enthalpy of homolysis (kcal/mol)
- C-C: vinyl radical, [CH]=C + [CH2]CC(O)CO | 100.6
- C-C: allyl radical, [CH2]C=C + [CH2]C(O)CO | 75.7
- C-C: [CH2]CC=C + O[CH]CO | 87.0
- C-O: C=CCC[CH]CO + hydroxyl radical, [OH] | 98.3
- C-C: C=CCC[CH]O + [CH2]O | 85.2
- C-O: [CH2]C(O)CCC=C + hydroxyl radical, [OH] | 96.9
- C-H: [CH]=CCCC(O)CO + hydrogen atom, [H] | 111.7
- C-H: C=[C]CCC(O)CO + hydrogen atom, [H] | 107.9
- C-H: C=C[CH]CC(O)CO + hydrogen atom, [H] | 84.7
- C-H: C=CC[CH]C(O)CO + hydrogen atom, [H] | 99.8
- C-H: C=CCC[C](O)CO + hydrogen atom, [H] | 94.4
- O-H: C=CCCC([O])CO + hydrogen atom, [H] | 106.8
- C-H: C=CCCC(O)[CH]O + hydrogen atom, [H] | 95.5
- O-H: C=CCCC(O)C[O] + hydrogen atom, [H] | 106.0

### CCc1cocc1Br

- C-C: methyl radical, [CH3] + [CH2]c1cocc1Br | 78.9
- C-C: ethyl radical, [CH2]C + Brc1[c]coc1 | 111.8
- C-Br: CCc1[c]coc1 + bromine atom, [Br] | 87.2
- C-H: [CH2]Cc1cocc1Br + hydrogen atom, [H] | 102.0
- C-H: C[CH]c1cocc1Br + hydrogen atom, [H] | 88.5
- C-H: CCc1[c]occ1Br + hydrogen atom, [H] | 119.7
- C-H: CCc1co[c]c1Br + hydrogen atom, [H] | 121.2

### CN(C)C1=NNCC1

- C-N: methyl radical, [CH3] + C[N]C1=NNCC1 | 63.6
- C-N: C[N]C + [C]1=NNCC1 | 99.8
- C-H: [CH2]N(C)C1=NNCC1 + hydrogen atom, [H] | 90.6
- N-H: CN(C)C1=N[N]CC1 + hydrogen atom, [H] | 80.6
- C-H: CN(C)C1=NN[CH]C1 + hydrogen atom, [H] | 89.9
- C-H: CN(C)C1=NNC[CH]1 + hydrogen atom, [H] | 83.7

### Oc1cscc1F

- C-O: hydroxyl radical, [OH] + Fc1[c]csc1 | 112.3
- C-F: Oc1[c]csc1 + fluorine atom, [F] | 125.7
- O-H: [O]c1cscc1F + hydrogen atom, [H] | 84.3
- C-H: Oc1[c]scc1F + hydrogen atom, [H] | 119.8
- C-H: Oc1cs[c]c1F + hydrogen atom, [H] | 120.1

### NCCC(=O)OCF

- C-N: amino radical, [NH2] + [CH2]CC(=O)OCF | 87.1
- C-C: [CH2]N + [CH2]C(=O)OCF | 80.3
- C-C: [CH2]CN + O=[C]OCF | 95.7
- C-O: NCC[C]=O + [O]CF | 95.3
- C-O: NCCC([O])=O + [CH2]F | 94.6
- C-F: [CH2]OC(=O)CCN + fluorine atom, [F] | 115.1
- N-H: [NH]CCC(=O)OCF + hydrogen atom, [H] | 101.1
- C-H: N[CH]CC(=O)OCF + hydrogen atom, [H] | 92.3
- C-H: NC[CH]C(=O)OCF + hydrogen atom, [H] | 95.3
- C-H: NCCC(=O)O[CH]F + hydrogen atom, [H] | 101.7

### C#CC1COC(SC)C1

- C-C: [C]#C + CSC1C[CH]CO1 | 122.6
- C-S: C#CC1C[CH]OC1 + C[S] | 70.4
- C-S: C#CC1COC([S])C1 + methyl radical, [CH3] | 75.3
- C-H: [C]#CC1COC(SC)C1 + hydrogen atom, [H] | 133.5
- C-H: C#C[C]1COC(SC)C1 + hydrogen atom, [H] | 86.5
- C-H: C#CC1[CH]OC(SC)C1 + hydrogen atom, [H] | 96.4
- C-H: C#CC1CO[C](SC)C1 + hydrogen atom, [H] | 91.9
- C-H: C#CC1COC(S[CH2])C1 + hydrogen atom, [H] | 94.8
- C-H: C#CC1[CH]C(SC)OC1 + hydrogen atom, [H] | 98.8

### C1CC2CSCC12

- C-H: [CH]1CC2CSCC12 + hydrogen atom, [H] | 99.7
- C-H: C1CC2CSC[C]12 + hydrogen atom, [H] | 100.5
- C-H: [CH]1SCC2CCC12 + hydrogen atom, [H] | 91.2

### CC(C)(C)CCCS

- C-C: methyl radical, [CH3] + C[C](C)CCCS | 86.7
- C-C: tert-butyl radical, C[C](C)C + [CH2]CCS | 85.8
- C-C: [CH2]C(C)(C)C + [CH2]CS | 88.1
- C-C: [CH2]CC(C)(C)C + [CH2]S | 82.6
- C-S: [CH2]CCC(C)(C)C + sulfanyl radical, [SH] | 74.9
- C-H: [CH2]C(C)(C)CCCS + hydrogen atom, [H] | 102.1
- C-H: CC(C)(C)[CH]CCS + hydrogen atom, [H] | 99.2
- C-H: CC(C)(C)C[CH]CS + hydrogen atom, [H] | 97.1
- C-H: CC(C)(C)CC[CH]S + hydrogen atom, [H] | 93.9
- S-H: CC(C)(C)CCC[S] + hydrogen atom, [H] | 86.8